## Enthalpies of isomers (calculated, gas phase, 298.15 K)

### C9H15NO (±0.9 kJ/mol)

isomer                  enthalpy above the lowest of these (kJ/mol)
C=C(C)CC(=O)/C=C\N(C)C  22.4
C=C(C)CC(=O)/C=C/N(C)C  0.0

### C12H15NO (±1 kJ/mol)

isomer                             enthalpy above the lowest of these (kJ/mol)
CC(=O)[C@@H]1CC[C@@H](c2ccncc2)C1  3.2
CC(=O)[C@@H]1CC[C@H](c2ccncc2)C1   0.0

### C7H11NOS (±1.9 kJ/mol)

isomer            enthalpy above the lowest of these (kJ/mol)
COc1ccc(N(C)C)s1  54.9
CN(C)c1cscc1CO    0.0